A distorted molecule: computed positions (bohr) and forces (hartree/bohr, ±0.00018); atoms in the order of the SMILES, hydrogens last

**CC#C/C=C/C=C/[C@@H]1CO1**

Energy above the relaxed shape: 0.4359 hartree

atom x y z Fx Fy Fz
C1 9.821 -1.075 1.902 -0.3605 -0.4347 -0.0678
C2 6.815 -0.385 1.798 0.4022 -0.1216 -0.0078
C3 4.869 0.249 1.778 -0.3066 0.1131 0.0057
C4 2.493 1.283 1.752 -0.1480 -0.0287 -0.0771
C5 0.382 -0.046 0.122 0.0786 0.0835 0.0599
C6 -2.292 1.048 -0.281 0.3002 0.2048 0.2678
C7 -3.491 -0.178 -1.562 -0.3001 -0.1842 -0.2417
C8 -6.281 0.539 -1.818 0.0167 0.1162 0.1210
C9 -8.595 -0.773 -2.064 -0.0039 0.0144 -0.0002
O10 -7.462 1.369 -3.823 -0.0466 -0.0533 -0.0743
H11 10.341 -2.461 0.143 -0.0193 0.0296 0.0434
H12 10.552 0.150 1.612 0.2942 0.4798 -0.0858
H13 9.756 -2.055 3.393 0.0253 -0.0665 0.1203
H14 1.731 3.140 2.390 0.0224 -0.0176 0.0069
H15 1.154 -1.521 -1.061 -0.0098 -0.0081 0.0009
H16 -2.619 2.854 0.963 -0.0066 -0.0414 -0.0305
H17 -3.098 -1.707 -2.839 0.0153 -0.0092 0.0056
H18 -7.093 2.709 -0.350 0.0459 -0.0590 -0.0085
H19 -10.261 -0.264 -0.965 0.0084 0.0035 -0.0079
H20 -8.301 -2.712 -2.388 -0.0076 -0.0207 -0.0299

Bond to hydrogen, length, relaxed length, force on H away from its neighbour:
C1–H11 2.299 2.056 -0.0554
C1–H12 1.456 2.057 0.5686
C1–H13 1.785 2.058 0.1360
C4–H14 2.106 2.047 -0.0215
C5–H15 2.042 2.049 0.0016
C6–H16 2.217 2.052 -0.0499
C7–H17 2.031 2.049 0.0064
C8–H18 2.743 2.050 -0.0648
C9–H19 2.060 2.045 -0.0101
C9–H20 1.988 2.046 0.0239